Geometry, calculated (isolated molecules, Å, at the energy minimum)

29
C12H13NO2S
H 2.5516 -1.3992 -2.6486
C 1.8732 -1.0062 -1.9041
H -0.1320 -4.5759 -3.1259
H -1.9246 0.0026 0.7820
C 0.5108 -1.4148 -1.9193
S -1.7313 1.8541 2.9540
C 1.7379 1.2846 1.0142
C 0.0409 -2.4241 -2.9256
H -3.0611 3.7462 2.8729
C 2.3037 -0.1223 -0.9567
C -2.3267 3.3305 2.1863
C 0.0461 -0.0963 -0.0947
C 0.8031 1.7281 1.9117
O -1.0445 2.2358 4.1530
H 2.7639 1.6220 1.0801
O -2.8137 0.9170 2.9953
C 0.2183 -3.8470 -2.3974
H 0.5967 -2.2996 -3.8558
H 1.0628 2.4069 2.7107
C -0.9099 0.3694 0.8381
H -1.0106 -2.2334 -3.1301
H -1.4983 4.0204 2.0517
H -0.3490 -3.9783 -1.4775
C -0.5264 1.2614 1.8061
H 3.3332 0.2095 -0.9237
H -2.7895 3.0756 1.2375
C 1.3797 0.3687 -0.0042
N -0.3707 -0.9789 -1.0469
H 1.2662 -4.0568 -2.1831

Structure: CCc1ccc2ccc(S(C)(=O)=O)cc2n1

25
C11H10N2O2
O 3.8419 2.8718 -0.1527
O 4.8646 1.6316 -1.6090
C 0.8186 -0.9134 -0.7226
H -4.0291 -0.3022 0.2280
H -0.2711 1.5310 1.3972
C -1.3404 -1.4704 0.2017
H 3.8463 -0.4194 -2.2019
C 2.9677 -0.2760 -1.5963
H 1.9771 -2.0943 -2.1148
H -4.6269 0.6960 1.5534
H -2.3088 0.8675 2.4815
H -3.5232 1.3791 0.3555
N 1.8329 1.1874 -0.0414
C -3.7589 0.4852 0.9312
H -0.2789 -2.7199 -1.1653
C 2.8283 0.8828 -0.8112
H -2.1789 -2.1498 0.2865
N 3.9333 1.8867 -0.8539
C -2.5636 0.0676 1.7866
C 1.9397 -1.1793 -1.5392
C -0.2851 -1.7928 -0.6078
C -1.3625 -0.2599 0.9450
C -0.2980 0.6004 0.8465
C 0.8066 0.2951 0.0173
H -2.8317 -0.8046 2.3858

Structure: CCc1ccc2ccc([N+](=O)[O-])nc2c1

26
C12H11N3
H -4.2631 -0.5647 -0.1865
C 3.2629 -1.7042 3.1062
H -1.0284 -1.0610 1.1884
H -4.0926 0.8469 -1.7488
H -2.9258 -1.5556 0.3791
H 4.7022 -0.3122 1.3586
C -3.2372 -0.5343 0.1672
C 1.1409 0.9424 -1.3177
C 3.1426 0.3380 0.0266
H 1.7533 1.5084 -2.0073
C -1.0489 0.1278 -0.6203
C -0.2091 0.8687 -1.5104
C 1.7591 0.2920 -0.2238
C 2.7420 -1.0111 1.9491
C -3.0238 1.0354 -1.7219
H -2.6530 0.9599 -2.7424
H -2.8603 2.0578 -1.3657
C 0.9343 -0.4365 0.6719
H -0.6423 1.3804 -2.3551
N 1.4412 -1.0843 1.7576
N 3.7281 -2.2429 4.0189
N -2.4031 0.0418 -0.8664
H 3.7911 0.8878 -0.6426
C 3.6500 -0.3155 1.1194
H -3.2016 0.0372 1.1016
C -0.4584 -0.5020 0.4644

Structure: CN(C)c1ccc2ccc(C#N)nc2c1